# Computed bonds broken and formed (gas phase, 298.15 K, bond dissociation enthalpies in kJ/mol, ±2 kJ/mol)

CS(=O)(=O)N1CCC(Br)C1 + hydrogen bromide, Br → bromine, BrBr + CS(=O)(=O)N1CCCC1
Broken: Br-C in CS(=O)(=O)N1CCC(Br)C1 293.7, Br-H in hydrogen bromide, Br 364.7
Formed: Br-Br in bromine, BrBr 192.5, C-H in CS(=O)(=O)N1CCCC1 410.8
ΔH = 658.4 - 603.3 = 55.1 kJ/mol

COC(=O)C(NC(=O)c1ccccc1)C(C)(C)C + chlorine, ClCl → COC(=O)C(NC(=O)c1ccc(Cl)cc1)C(C)(C)C + hydrogen chloride, Cl
Broken: C-H in COC(=O)C(NC(=O)c1ccccc1)C(C)(C)C 472.1, Cl-Cl in chlorine, ClCl 242.0
Formed: C-Cl in COC(=O)C(NC(=O)c1ccc(Cl)cc1)C(C)(C)C 405.6, H-Cl in hydrogen chloride, Cl 431.1
ΔH = 714.1 - 836.7 = -122.6 kJ/mol

CCC1CCC(C(=O)OC)CC1 + chloromethane, CCl → methane, C + COC(=O)C1CCC(C(C)Cl)CC1
Broken: H-C in CCC1CCC(C(=O)OC)CC1 412.8, C-Cl in chloromethane, CCl 349.7
Formed: H-C in methane, C 438.0, C-Cl in COC(=O)C1CCC(C(C)Cl)CC1 355.3
ΔH = 762.5 - 793.3 = -30.8 kJ/mol

CC(=O)ON1CCCCC1=O + chlorine, ClCl → CC(=O)ON1C(=O)CCCC1Cl + hydrogen chloride, Cl
Broken: C-H in CC(=O)ON1CCCCC1=O 392.3, Cl-Cl in chlorine, ClCl 242.0
Formed: C-Cl in CC(=O)ON1C(=O)CCCC1Cl 330.7, H-Cl in hydrogen chloride, Cl 431.1
ΔH = 634.3 - 761.8 = -127.5 kJ/mol

O=C(O)C1CCCC(O)N1 + hydrogen, [H][H] → water, O + O=C(O)C1CCCCN1
Broken: O-C in O=C(O)C1CCCC(O)N1 392.0, H-H in hydrogen, [H][H] 435.4
Formed: O-H in water, O 496.4, C-H in O=C(O)C1CCCCN1 386.2
ΔH = 827.4 - 882.6 = -55.2 kJ/mol